# Computed bond dissociation enthalpies (gas phase, 298.15 K, ±2 kJ/mol)

## C=CCC=CC(=O)CC(=O)O

bond: radicals formed; bond dissociation enthalpy (kJ/mol)
C-H: C=C[CH]C=CC(=O)CC(=O)O + hydrogen atom ([H]); 307.8
C-C: C=CCC=C[C]=O + [CH2]C(=O)O; 327.8
C-C: vinyl radical ([CH]=C) + [CH2]C=CC(=O)CC(=O)O; 350.5
C-C: [CH2]C(=O)C=CCC=C + O=[C]O; 361.5
C-C: allyl radical ([CH2]C=C) + [CH]=CC(=O)CC(=O)O; 368.1
C-H: C=CCC=CC(=O)[CH]C(=O)O + hydrogen atom ([H]); 380.0
C-C: [CH]=CCC=C + O=[C]CC(=O)O; 413.7
C-H: C=CC[C]=CC(=O)CC(=O)O + hydrogen atom ([H]); 451.1
C-H: C=[C]CC=CC(=O)CC(=O)O + hydrogen atom ([H]); 453.5
C-H: C=CCC=[C]C(=O)CC(=O)O + hydrogen atom ([H]); 460.3
C-O: C=CCC=CC(=O)C[C]=O + hydroxyl radical ([OH]); 461.5
O-H: C=CCC=CC(=O)CC([O])=O + hydrogen atom ([H]); 463.2
C-H: [CH]=CCC=CC(=O)CC(=O)O + hydrogen atom ([H]); 468.4

## CC(C)c1ccc(CN)o1

C-N: [CH2]c1ccc(C(C)C)o1 + amino radical ([NH2]); 290.8
C-C: methyl radical ([CH3]) + C[CH]c1ccc(CN)o1; 308.2
C-H: CC(C)c1ccc([CH]N)o1 + hydrogen atom ([H]); 336.9
C-H: C[C](C)c1ccc(CN)o1 + hydrogen atom ([H]); 344.5
N-H: CC(C)c1ccc(C[NH])o1 + hydrogen atom ([H]); 422.7
C-H: [CH2]C(C)c1ccc(CN)o1 + hydrogen atom ([H]); 426.9
C-C: CC(C)c1cc[c]o1 + [CH2]N; 436.1
C-C: isopropyl radical (C[CH]C) + NCc1cc[c]o1; 461.3
C-H: CC(C)c1c[c]c(CN)o1 + hydrogen atom ([H]); 499.1
C-H: CC(C)c1[c]cc(CN)o1 + hydrogen atom ([H]); 500.3